# Tautomers (calculated, isolated molecules, 298.15 K, ±0.3 to 0.8 kcal/mol)

tautomer A	tautomer B	ΔH (A to B) (kcal/mol)	ΔG (A to B) (kcal/mol)	B at equilibrium (%)
CC1CC(C(=O)OCBr)CCN1	CC1CC(=C(O)OCBr)CCN1	25.5	25.1	<1
CC1CC(C(N)=O)Cc2ncnnc21	CC1CC(C(=N)O)Cc2ncnnc21	11.8	12.5	<1
CC1CC(C(N)=O)Cc2ncnnc21	CC1CC(=C(N)O)Cc2ncnnc21	22.2	22.9	<1
CC1CC(C=NO)C1	CC1CC(CN=O)C1	15.7	15.4	<1
CC1CC(C=O)C1	CC1CC(=CO)C1	9.8	9.8	<1
CC1CC(CC(=O)O)NCC1N	CC1CC(C=C(O)O)NCC1N	22.7	23.2	<1
CC1CC(S)C(Nc2cnnn2[Si](C)(C)C)CCO1	CC1CC(S)C(N=c2cn[nH]n2[Si](C)(C)C)CCO1	17.9	17.8	<1
CC1CC1(N)C=NO	CC1CC1(N)CN=O	16.7	16.5	<1